## Calculated bond dissociation enthalpies (isolated molecules, 298.15 K, from a machine-learned potential, ±2 kJ/mol)

### O=[N+]([O-])CS

bond	radicals formed	bond dissociation enthalpy (kJ/mol)
C-N	O=[N+][O-] + [CH2]S	218
C-S	[CH2][N+](=O)[O-] + sulfanyl radical, [SH]	302
C-H	O=[N+]([O-])[CH]S + hydrogen atom, [H]	366
S-H	O=[N+]([O-])C[S] + hydrogen atom, [H]	369

### O=[N+]([O-])C[SiH3]

bond	radicals formed	bond dissociation enthalpy (kJ/mol)
C-N	O=[N+][O-] + [CH2][SiH3]	239
C-Si	[CH2][N+](=O)[O-] + [SiH3]	356
Si-H	O=[N+]([O-])C[SiH2] + hydrogen atom, [H]	388
C-H	O=[N+]([O-])[CH][SiH3] + hydrogen atom, [H]	404

### O=[N+]([O-])Cc1ccc(C(F)(F)F)cc1

bond	radicals formed	bond dissociation enthalpy (kJ/mol)
C-N	O=[N+][O-] + [CH2]c1ccc(C(F)(F)F)cc1	198
C-H	O=[N+]([O-])[CH]c1ccc(C(F)(F)F)cc1 + hydrogen atom, [H]	371
C-C	[CH2][N+](=O)[O-] + FC(F)(F)c1cc[c]cc1	426
C-C	O=[N+]([O-])Cc1cc[c]cc1 + F[C](F)F	460
C-H	O=[N+]([O-])Cc1[c]cc(C(F)(F)F)cc1 + hydrogen atom, [H]	477
C-H	O=[N+]([O-])Cc1c[c]c(C(F)(F)F)cc1 + hydrogen atom, [H]	479
C-F	O=[N+]([O-])Cc1ccc([C](F)F)cc1 + fluorine atom, [F]	495

### O=[N+]([O-])Cc1ccc([N+](=O)[O-])cc1

bond	radicals formed	bond dissociation enthalpy (kJ/mol)
C-N	O=[N+][O-] + [CH2]c1ccc([N+](=O)[O-])cc1	192
C-N	O=[N+]([O-])Cc1cc[c]cc1 + O=[N+][O-]	303
C-H	O=[N+]([O-])[CH]c1ccc([N+](=O)[O-])cc1 + hydrogen atom, [H]	371
C-C	[CH2][N+](=O)[O-] + O=[N+]([O-])c1cc[c]cc1	425
C-H	O=[N+]([O-])Cc1[c]cc([N+](=O)[O-])cc1 + hydrogen atom, [H]	478
C-H	O=[N+]([O-])Cc1c[c]c([N+](=O)[O-])cc1 + hydrogen atom, [H]	485

### O=[N+]([O-])Cc1ccco1

bond	radicals formed	bond dissociation enthalpy (kJ/mol)
C-N	O=[N+][O-] + [CH2]c1ccco1	181
C-H	O=[N+]([O-])[CH]c1ccco1 + hydrogen atom, [H]	344
C-C	[CH2][N+](=O)[O-] + [c]1ccco1	459
C-H	O=[N+]([O-])Cc1cc[c]o1 + hydrogen atom, [H]	503
C-H	O=[N+]([O-])Cc1c[c]co1 + hydrogen atom, [H]	504
C-H	O=[N+]([O-])Cc1[c]cco1 + hydrogen atom, [H]	504

### O=[N+]([O-])Cc1ccncc1

bond	radicals formed	bond dissociation enthalpy (kJ/mol)
C-N	O=[N+][O-] + [CH2]c1ccncc1	199
C-H	O=[N+]([O-])[CH]c1ccncc1 + hydrogen atom, [H]	374
C-C	[CH2][N+](=O)[O-] + [c]1ccncc1	421
C-H	O=[N+]([O-])Cc1c[c]ncc1 + hydrogen atom, [H]	451
C-H	O=[N+]([O-])Cc1[c]cncc1 + hydrogen atom, [H]	477